Bond dissociation enthalpy by substituent (computed, gas phase, 298.15 K, machine-learned potential, ±1.9 kJ/mol)

| substituent | molecule | product | bond dissociation enthalpy (kJ/mol) |
| --- | --- | --- | --- |
| trifluoromethyl | COP(C)(=O)OCC(F)(F)F | C[O] + C[P](=O)OCC(F)(F)F | 467 |
| methylthio | COP(C)(=O)OCSC | C[O] + CSCO[P](C)=O | 463 |
| propargyl | C#CCCOP(C)(=O)OC | C#CCCO[P](C)=O + C[O] | 460 |
| acetoxy | COP(C)(=O)OCOC(C)=O | C[O] + CC(=O)OCO[P](C)=O | 464 |
| 2-thienyl | COP(C)(=O)OCc1cccs1 | C[O] + C[P](=O)OCc1cccs1 | 466 |

| substituent | molecule | product | bond dissociation enthalpy (kJ/mol) |
| --- | --- | --- | --- |
| chloromethyl | C=CN(CCl)C(=O)O | C=C[N]CCl + O=[C]O | 362 |
| 4-methoxyphenyl | C=CN(C(=O)O)c1ccc(OC)cc1 | C=C[N]c1ccc(OC)cc1 + O=[C]O | 330 |
| methoxymethyl | C=CN(COC)C(=O)O | C=C[N]COC + O=[C]O | 362 |
| H | C=CNC(=O)O | C=C[NH] + O=[C]O | 370 |
| 2-hydroxyethyl | C=CN(CCO)C(=O)O | C=C[N]CCO + O=[C]O | 357 |

| substituent | molecule | product | bond dissociation enthalpy (kJ/mol) |
| --- | --- | --- | --- |
| ethynyl | C#CCNCCl | C#CCN[CH]Cl + [H] | 405 |
| nitro | O=[N+]([O-])CNCCl | O=[N+]([O-])CN[CH]Cl + [H] | 400 |
| acetyl | CC(=O)CNCCl | CC(=O)CN[CH]Cl + [H] | 405 |
| aminomethyl | NCCNCCl | NCCN[CH]Cl + [H] | 400 |
| isopropyl | CC(C)CNCCl | CC(C)CN[CH]Cl + [H] | 401 |